Relaxed molecules: calculated positions (Å); atoms in no particular order

atom x y z
Si1 -3.061 -0.444 0.065
C2 2.228 0.671 -1.586
C3 0.778 -0.503 1.451
H4 -0.974 -1.641 2.288
O5 -0.432 0.459 -0.155
H6 -3.682 0.892 0.081
H7 1.592 2.192 -0.293
H8 2.741 -0.073 -3.663
H9 2.771 1.088 0.397
C10 2.501 0.277 -2.690
H11 1.618 -0.776 2.065
C12 0.802 0.348 0.395
C13 -0.574 -0.954 1.562
C14 1.890 1.144 -0.241
H15 -3.195 -1.013 -1.288
C16 -1.283 -0.348 0.568
H17 -3.725 -1.320 1.047

Bonds of each atom but hydrogen, with their lengths:
Si1: H6 1.473, H15 1.474, C16 1.850, H17 1.474
C2: C10 1.204, C14 1.465
C3: H11 1.076, C12 1.356, C13 1.430
O5: C12 1.356, C16 1.378
C10: C2 1.204, H8 1.062
C12: C3 1.356, O5 1.356, C14 1.491
C13: C3 1.430, H4 1.077, C16 1.363
C14: C2 1.465, H7 1.091, H9 1.089, C12 1.491
C16: Si1 1.850, O5 1.378, C13 1.363

Triple bond: C2#C10
Aromatic bonds: C3:C12, C3:C13, O5:C12, O5:C16, C13:C16

SMILES: C#CCc1ccc([SiH3])o1

Atoms in the order of the SMILES: C10, C2, C14, C12, C3, C13, C16, Si1, O5

---

atom x y z
C1 -2.372 -0.713 0.143
C2 1.050 2.129 -0.404
C3 1.282 -0.620 -0.157
H4 -1.041 1.849 -0.017
H5 -4.092 -1.725 0.371
N6 4.395 2.953 -1.062
H7 -0.758 -1.809 0.541
C8 3.456 2.313 -0.835
H9 3.370 -0.340 -0.534
S10 -3.203 0.615 -0.386
C11 0.030 -0.011 -0.017
C12 -0.082 1.374 -0.133
N13 -3.098 -1.835 0.493
N14 -1.037 -0.871 0.283
H15 -2.440 -3.139 2.290
H16 1.367 -1.694 -0.064
S17 -2.496 -3.334 0.960
C18 2.296 1.522 -0.554
H19 0.966 3.201 -0.496
C20 2.408 0.135 -0.423

Bonds of each atom but hydrogen, with their lengths:
C1: S10 1.653, N13 1.381, N14 1.352
C2: C12 1.387, C18 1.394, H19 1.079
C3: C11 1.399, H16 1.081, C20 1.382
N6: C8 1.159
C8: N6 1.159, C18 1.432
S10: C1 1.653
C11: C3 1.399, C12 1.394, N14 1.403
C12: C2 1.387, H4 1.076, C11 1.394
N13: C1 1.381, H5 1.007, S17 1.682
N14: C1 1.352, H7 1.012, C11 1.403
S17: N13 1.682, H15 1.345
C18: C2 1.394, C8 1.432, C20 1.398
C20: C3 1.382, H9 1.079, C18 1.398

Double bond: C1=S10
Triple bond: N6#C8
Aromatic bonds: C2:C12, C2:C18, C3:C11, C3:C20, C11:C12, C18:C20

SMILES: N#Cc1ccc(NC(=S)NS)cc1

Atoms in the order of the SMILES: N6, C8, C18, C2, C12, C11, N14, C1, S10, N13, S17, C3, C20

---

atom x y z
H1 -0.516 -2.682 -0.212
S2 1.011 2.105 -0.052
H3 1.882 2.704 -2.198
H4 1.913 0.930 -1.931
C5 2.080 1.908 -1.482
O6 -0.572 -0.395 -1.295
O7 1.139 0.864 0.747
H8 -0.695 -2.660 3.900
H9 -1.339 2.001 -0.153
C10 -0.424 -1.883 0.528
C11 -0.587 2.033 -0.935
H12 3.097 1.979 -1.108
H13 0.791 -2.100 2.953
C14 -0.990 -2.288 1.850
O15 -2.012 -0.059 0.422
C16 -0.259 -2.356 2.960
H17 -2.046 -2.529 1.879
C18 -1.104 -0.678 -0.046
H19 0.635 -1.636 0.607
C20 -0.670 0.853 -1.859
H21 -0.676 2.943 -1.524
O22 -0.660 0.948 -3.051

Bonds of each atom but hydrogen, with their lengths:
S2: C5 1.796, O7 1.482, C11 1.827
C5: S2 1.796, H3 1.089, H4 1.089, H12 1.086
O6: C18 1.387, C20 1.373
O7: S2 1.482
C10: H1 1.093, C14 1.494, C18 1.498, H19 1.090
C11: S2 1.827, H9 1.085, C20 1.501, H21 1.088
C14: C10 1.494, C16 1.331, H17 1.084
O15: C18 1.194
C16: H8 1.080, H13 1.081, C14 1.331
C18: O6 1.387, C10 1.498, O15 1.194
C20: O6 1.373, C11 1.501, O22 1.196
O22: C20 1.196

Double bonds: S2=O7, C14=C16, O15=C18, C20=O22

SMILES: C=CCC(=O)OC(=O)C[S@](C)=O

Atoms in the order of the SMILES: C16, C14, C10, C18, O15, O6, C20, O22, C11, S2, C5, O7

---

atom x y z
C1 0.270 2.759 -1.876
C2 -2.690 -2.115 1.502
C3 -1.511 -1.496 1.089
O4 0.774 -0.879 1.644
H5 2.257 -0.781 -2.104
H6 -3.704 -3.170 3.072
H7 0.606 3.457 -3.834
H8 0.691 -0.047 -2.503
H9 2.183 0.593 -3.215
H10 -1.450 -1.026 0.119
H11 -1.157 3.422 -3.282
H12 2.350 2.762 -2.349
C13 1.751 0.160 -2.315
C14 0.992 -0.559 0.317
H15 -3.538 -2.133 0.831
C16 -2.786 -2.694 2.759
H17 -0.469 2.533 -1.115
C18 1.481 0.652 0.024
H19 0.357 -2.011 3.864
H20 0.840 -1.359 -0.393
C21 1.701 2.472 -1.522
C22 -1.687 -2.654 3.615
C23 -0.506 -2.048 3.216
H24 1.578 1.375 0.825
N25 1.958 1.070 -1.210
C26 -0.421 -1.470 1.951
H27 1.996 3.057 -0.648
C28 -0.117 3.234 -3.059
H29 -1.750 -3.100 4.598

Bonds of each atom but hydrogen, with their lengths:
C1: H17 1.085, C21 1.502, C28 1.332
C2: C3 1.394, H15 1.082, C16 1.387
C3: C2 1.394, H10 1.080, C26 1.390
O4: C14 1.382, C26 1.368
C13: H5 1.089, H8 1.096, H9 1.088, N25 1.446
C14: O4 1.382, C18 1.338, H20 1.080
C16: C2 1.387, H6 1.080, C22 1.394
C18: C14 1.338, H24 1.083, N25 1.387
C21: C1 1.502, H12 1.091, N25 1.459, H27 1.092
C22: C16 1.394, C23 1.386, H29 1.081
C23: H19 1.080, C22 1.386, C26 1.393
N25: C13 1.446, C18 1.387, C21 1.459
C26: C3 1.390, O4 1.368, C23 1.393
C28: C1 1.332, H7 1.083, H11 1.080

Double bonds: C1=C28, C14=C18
Aromatic bonds: C2:C3, C2:C16, C3:C26, C16:C22, C22:C23, C23:C26

SMILES: C=CCN(C)/C=C/Oc1ccccc1

Atoms in the order of the SMILES: C28, C1, C21, N25, C13, C18, C14, O4, C26, C3, C2, C16, C22, C23

---

atom x y z
H1 2.058 -0.718 1.108
H2 0.459 -1.227 -0.879
H3 0.477 -2.332 1.828
C4 0.035 -1.272 0.123
C5 -1.208 0.895 -1.494
N6 0.935 -2.072 0.965
O7 2.319 0.224 0.968
C8 1.233 0.916 0.633
H9 -1.153 1.969 0.371
O10 0.072 1.116 -2.055
H11 -1.932 1.622 -1.873
H12 0.489 1.837 -1.572
H13 -1.522 -0.086 -1.852
H14 -0.964 -1.709 0.044
C15 -1.220 0.936 0.030
H16 -2.178 0.540 0.372
C17 -0.089 0.146 0.683
O18 1.302 2.088 0.349
H19 1.203 -2.929 0.499
H20 -0.317 0.056 1.752

Bonds of each atom but hydrogen, with their lengths:
C4: H2 1.089, N6 1.469, H14 1.093, C17 1.530
C5: O10 1.415, H11 1.094, H13 1.090, C15 1.525
N6: H3 1.011, C4 1.469, H19 1.012
O7: H1 0.987, C8 1.331
C8: O7 1.331, C17 1.531, O18 1.208
O10: C5 1.415, H12 0.963
C15: C5 1.525, H9 1.090, H16 1.092, C17 1.526
C17: C4 1.530, C8 1.531, C15 1.526, H20 1.097
O18: C8 1.208

Double bond: C8=O18

SMILES: NC[C@H](CCO)C(=O)O

Atoms in the order of the SMILES: N6, C4, C17, C15, C5, O10, C8, O18, O7

---

atom x y z
C1 1.339 -2.364 1.678
H2 1.931 -0.787 -0.453
H3 -0.594 2.493 0.890
Si4 -1.292 2.375 -0.404
H5 1.100 -2.689 2.688
C6 -1.231 0.592 -0.992
H7 -1.783 0.516 -1.930
S8 0.296 -0.936 1.332
H9 2.390 -2.087 1.636
C10 0.180 0.139 -1.175
H11 -0.619 3.244 -1.391
H12 -1.739 -0.034 -0.253
H13 -2.690 2.828 -0.249
H14 1.135 -3.173 0.982
H15 0.675 0.406 -2.101
C16 0.900 -0.520 -0.258

Bonds of each atom but hydrogen, with their lengths:
C1: H5 1.088, S8 1.802, H9 1.088, H14 1.087
Si4: H3 1.475, C6 1.878, H11 1.477, H13 1.478
C6: Si4 1.878, H7 1.091, C10 1.493, H12 1.094
S8: C1 1.802, C16 1.751
C10: C6 1.493, H15 1.083, C16 1.339
C16: H2 1.083, S8 1.751, C10 1.339

Double bond: C10=C16

SMILES: CS/C=C\C[SiH3]

Atoms in the order of the SMILES: C1, S8, C16, C10, C6, Si4